Conformers, computed (isolated molecules, atoms numbered as in the SMILES, hydrogens last, ±0.004 eV):

CC(=O)N[C@H]1CC[C@@H](F)C1:

conformer: shape | relative energy (eV)
1: C1-C2-N4-C5 -177°; C2-N4-C5-C6 80° | 0.000
2: C1-C2-N4-C5 174°; C2-N4-C5-C6 151° | 0.028
3: C1-C2-N4-C5 172°; C2-N4-C5-C6 156° | 0.029
4: C1-C2-N4-C5 -177°; C2-N4-C5-C6 85° | 0.058
5: C1-C2-N4-C5 -179°; C2-N4-C5-C6 74° | 0.137

CC(=O)N[C@H]1CC[C@H](N)C1:

1: C1-C2-N4-C5 178°; C2-N4-C5-C6 -64°; C7-C8-N9-H21 -179° | 0.000
2: C1-C2-N4-C5 -180°; C2-N4-C5-C6 166°; C7-C8-N9-H21 -176° | 0.004
3: C1-C2-N4-C5 175°; C2-N4-C5-C6 72°; C7-C8-N9-H21 62° | 0.021
4: C1-C2-N4-C5 -13°; C2-N4-C5-C6 163°; C7-C8-N9-H21 -179° | 0.103
5: C1-C2-N4-C5 13°; C2-N4-C5-C6 77°; C7-C8-N9-H21 64° | 0.114

CC(=O)N[C@H]1CC[C@@H](N)C1:

1: C1-C2-N4-C5 -177°; C2-N4-C5-C6 83°; C7-C8-N9-H21 -176°; hydrogen bond N4-H···N9 2.21 Å | 0.000
2: C1-C2-N4-C5 177°; C2-N4-C5-C6 135°; C7-C8-N9-H21 -63° | 0.027
3: C1-C2-N4-C5 179°; C2-N4-C5-C6 -62°; C7-C8-N9-H21 77°; hydrogen bond N9-H···O3 2.15 Å | 0.124
4: C1-C2-N4-C5 179°; C2-N4-C5-C6 75°; C7-C8-N9-H21 -62° | 0.148
5: C1-C2-N4-C5 -19°; C2-N4-C5-C6 156°; C7-C8-N9-H21 -66° | 0.156

CC(=O)N[C@H]1CC[C@H](NC(C)=O)C1:

1: C1-C2-N4-C5 -180°; C2-N4-C5-C6 164°; C7-C8-N9-C10 74°; C8-N9-C10-C11 176° | 0.000
2: C1-C2-N4-C5 -177°; C2-N4-C5-C6 -62°; C7-C8-N9-C10 -65°; C8-N9-C10-C11 177° | 0.021
3: C1-C2-N4-C5 178°; C2-N4-C5-C6 79°; C7-C8-N9-C10 171°; C8-N9-C10-C11 180° | 0.029
4: C1-C2-N4-C5 -177°; C2-N4-C5-C6 79°; C7-C8-N9-C10 76°; C8-N9-C10-C11 -179° | 0.053
5: C1-C2-N4-C5 -177°; C2-N4-C5-C6 87°; C7-C8-N9-C10 82°; C8-N9-C10-C11 -178° | 0.060

CC(=O)N[C@H]1CC[C@@H](NC(C)=O)C1:

1: C1-C2-N4-C5 -180°; C2-N4-C5-C6 -65°; C7-C8-N9-C10 -82°; C8-N9-C10-C11 177°; hydrogen bond N9-H···O3 1.95 Å | 0.000
2: C1-C2-N4-C5 179°; C2-N4-C5-C6 -57°; C7-C8-N9-C10 -99°; C8-N9-C10-C11 174° | 0.193
3: C1-C2-N4-C5 -175°; C2-N4-C5-C6 103°; C7-C8-N9-C10 57°; C8-N9-C10-C11 -178° | 0.194
4: C1-C2-N4-C5 177°; C2-N4-C5-C6 71°; C7-C8-N9-C10 -177°; C8-N9-C10-C11 177° | 0.197

CC(=O)O[C@H]1CC[C@H](C(C)=O)C1:

1: C1-C2-O4-C5 -180°; C2-O4-C5-C6 82°; C7-C8-C9-C10 86° | 0.000
2: C1-C2-O4-C5 179°; C2-O4-C5-C6 82°; C7-C8-C9-C10 86° | 0.000
3: C1-C2-O4-C5 180°; C2-O4-C5-C6 168°; C7-C8-C9-C10 88° | 0.002
4: C1-C2-O4-C5 -178°; C2-O4-C5-C6 168°; C7-C8-C9-C10 167° | 0.010